## Enthalpies of homolysis (computed, gas phase, 298.15 K, ±0.6 kcal/mol)

### NC(C(=O)NCCO)c1ccccc1

bond: radicals formed | enthalpy of homolysis (kcal/mol)
C-C: N[CH]c1ccccc1 + O=[C]NCCO | 71.3
C-N: [NH2] (amino radical) + O=C([CH]c1ccccc1)NCCO | 72.8
C-H: N[C](C(=O)NCCO)c1ccccc1 + [H] (hydrogen atom) | 76.1
C-C: [CH2]NC(=O)C(N)c1ccccc1 + [CH2]O | 81.8
C-C: N[CH]C(=O)NCCO + [c]1ccccc1 (phenyl radical) | 89.7
C-H: NC(C(=O)NC[CH]O)c1ccccc1 + [H] (hydrogen atom) | 92.9
C-H: NC(C(=O)N[CH]CO)c1ccccc1 + [H] (hydrogen atom) | 96.0
C-O: [CH2]CNC(=O)C(N)c1ccccc1 + [OH] (hydroxyl radical) | 96.4
C-N: NC([C]=O)c1ccccc1 + [NH]CCO | 99.4
C-N: [NH]C(=O)C(N)c1ccccc1 + [CH2]CO | 99.7
N-H: [NH]C(C(=O)NCCO)c1ccccc1 + [H] (hydrogen atom) | 100.4
O-H: NC(C(=O)NCC[O])c1ccccc1 + [H] (hydrogen atom) | 105.6
N-H: NC(C(=O)[N]CCO)c1ccccc1 + [H] (hydrogen atom) | 109.8
C-H: NC(C(=O)NCCO)c1c[c]ccc1 + [H] (hydrogen atom) | 112.2
C-H: NC(C(=O)NCCO)c1cc[c]cc1 + [H] (hydrogen atom) | 112.3
C-H: NC(C(=O)NCCO)c1[c]cccc1 + [H] (hydrogen atom) | 112.6

### NC(C(=O)NCCO)c1ccco1

C-N: [NH2] (amino radical) + O=C([CH]c1ccco1)NCCO | 68.8
C-C: N[CH]c1ccco1 + O=[C]NCCO | 69.3
C-H: N[C](C(=O)NCCO)c1ccco1 + [H] (hydrogen atom) | 74.6
C-C: [CH2]NC(=O)C(N)c1ccco1 + [CH2]O | 82.0
C-H: NC(C(=O)NC[CH]O)c1ccco1 + [H] (hydrogen atom) | 92.7
C-H: NC(C(=O)N[CH]CO)c1ccco1 + [H] (hydrogen atom) | 94.8
C-O: [CH2]CNC(=O)C(N)c1ccco1 + [OH] (hydroxyl radical) | 97.1
C-C: N[CH]C(=O)NCCO + [c]1ccco1 | 98.4
C-N: NC([C]=O)c1ccco1 + [NH]CCO | 100.0
C-N: [NH]C(=O)C(N)c1ccco1 + [CH2]CO | 100.2
N-H: [NH]C(C(=O)NCCO)c1ccco1 + [H] (hydrogen atom) | 101.2
O-H: NC(C(=O)NCC[O])c1ccco1 + [H] (hydrogen atom) | 106.4
N-H: NC(C(=O)[N]CCO)c1ccco1 + [H] (hydrogen atom) | 110.6
C-H: NC(C(=O)NCCO)c1cc[c]o1 + [H] (hydrogen atom) | 120.0
C-H: NC(C(=O)NCCO)c1c[c]co1 + [H] (hydrogen atom) | 120.0
C-H: NC(C(=O)NCCO)c1[c]cco1 + [H] (hydrogen atom) | 121.0

### NC(C(=O)NCCc1ccccc1)C1CC1

C-C: [CH2]NC(=O)C(N)C1CC1 + [CH2]c1ccccc1 (benzyl radical) | 72.3
C-N: [NH2] (amino radical) + O=C([CH]C1CC1)NCCc1ccccc1 | 80.2
C-H: N[C](C(=O)NCCc1ccccc1)C1CC1 + [H] (hydrogen atom) | 81.3
C-C: N[CH]C1CC1 + O=[C]NCCc1ccccc1 | 82.9
C-C: N[CH]C(=O)NCCc1ccccc1 + [CH]1CC1 | 83.1
C-H: NC(C(=O)NC[CH]c1ccccc1)C1CC1 + [H] (hydrogen atom) | 92.2
C-H: NC(C(=O)N[CH]Cc1ccccc1)C1CC1 + [H] (hydrogen atom) | 95.0
C-N: NC([C]=O)C1CC1 + [NH]CCc1ccccc1 | 100.5
C-N: [NH]C(=O)C(N)C1CC1 + [CH2]Cc1ccccc1 | 100.6
N-H: [NH]C(C(=O)NCCc1ccccc1)C1CC1 + [H] (hydrogen atom) | 101.6
C-C: [CH2]CNC(=O)C(N)C1CC1 + [c]1ccccc1 (phenyl radical) | 105.0
C-H: NC([C]1CC1)C(=O)NCCc1ccccc1 + [H] (hydrogen atom) | 107.6
C-H: NC(C(=O)NCCc1ccccc1)C1[CH]C1 + [H] (hydrogen atom) | 109.0
N-H: NC(C(=O)[N]CCc1ccccc1)C1CC1 + [H] (hydrogen atom) | 110.9
C-H: NC(C(=O)NCCc1c[c]ccc1)C1CC1 + [H] (hydrogen atom) | 112.3
C-H: NC(C(=O)NCCc1[c]cccc1)C1CC1 + [H] (hydrogen atom) | 112.8
C-H: NC(C(=O)NCCc1cc[c]cc1)C1CC1 + [H] (hydrogen atom) | 112.9

### NC(C(=O)NCCc1ccccc1)[N+](=O)[O-]

C-N: N[CH]C(=O)NCCc1ccccc1 + O=[N+][O-] | 46.1
C-C: N[CH][N+](=O)[O-] + O=[C]NCCc1ccccc1 | 72.3
C-C: [CH2]NC(=O)C(N)[N+](=O)[O-] + [CH2]c1ccccc1 (benzyl radical) | 73.3
C-H: N[C](C(=O)NCCc1ccccc1)[N+](=O)[O-] + [H] (hydrogen atom) | 76.3
C-N: [NH2] (amino radical) + O=C([CH][N+](=O)[O-])NCCc1ccccc1 | 88.0
C-H: NC(C(=O)NC[CH]c1ccccc1)[N+](=O)[O-] + [H] (hydrogen atom) | 90.2
C-H: NC(C(=O)N[CH]Cc1ccccc1)[N+](=O)[O-] + [H] (hydrogen atom) | 95.0
C-N: [NH]C(=O)C(N)[N+](=O)[O-] + [CH2]Cc1ccccc1 | 101.8
C-N: NC([C]=O)[N+](=O)[O-] + [NH]CCc1ccccc1 | 103.9
C-C: [CH2]CNC(=O)C(N)[N+](=O)[O-] + [c]1ccccc1 (phenyl radical) | 105.0
N-H: [NH]C(C(=O)NCCc1ccccc1)[N+](=O)[O-] + [H] (hydrogen atom) | 105.2
N-H: NC(C(=O)[N]CCc1ccccc1)[N+](=O)[O-] + [H] (hydrogen atom) | 110.5
C-H: NC(C(=O)NCCc1[c]cccc1)[N+](=O)[O-] + [H] (hydrogen atom) | 112.4
C-H: NC(C(=O)NCCc1c[c]ccc1)[N+](=O)[O-] + [H] (hydrogen atom) | 112.6
C-H: NC(C(=O)NCCc1cc[c]cc1)[N+](=O)[O-] + [H] (hydrogen atom) | 112.9